## Calculated bonds broken and formed (gas phase, 298.15 K, bond dissociation enthalpies in kJ/mol, machine-learned potential, ±2 kJ/mol)

C=CC1(SC)CCCC1 + O (water) → C=CC1(O)CCCC1 + CS (methanethiol): ΔH 36.2 kJ/mol
  broken: C-S in C=CC1(SC)CCCC1 235.0, O-H in O (water) 496.4
  formed: C-O in C=CC1(O)CCCC1 334.9, S-H in CS (methanethiol) 360.3